## Computed bond dissociation enthalpies (isolated molecules, 298.15 K, ±0.6 kcal/mol)

### CCc1nc(OC)ccc1S(C)(=O)=O

bond	radicals formed	bond dissociation enthalpy (kcal/mol)
C-H	CCc1nc(OC)[c]cc1S(C)(=O)=O + hydrogen atom, [H]	115.4
C-H	CCc1nc(OC)c[c]c1S(C)(=O)=O + hydrogen atom, [H]	114.6
C-O	CCc1n[c]ccc1S(C)(=O)=O + methoxy radical, C[O]	105.7
C-H	[CH2]S(=O)(=O)c1ccc(OC)nc1CC + hydrogen atom, [H]	104.1
C-H	[CH2]Cc1nc(OC)ccc1S(C)(=O)=O + hydrogen atom, [H]	101.9
C-C	ethyl radical, [CH2]C + COc1ccc(S(C)(=O)=O)[c]n1	100.5
C-H	[CH2]Oc1ccc(S(C)(=O)=O)c(CC)n1 + hydrogen atom, [H]	98.8
C-H	C[CH]c1nc(OC)ccc1S(C)(=O)=O + hydrogen atom, [H]	87.4
C-S	CCc1[c]ccc(OC)n1 + C[S](=O)=O	83.7
C-C	methyl radical, [CH3] + [CH2]c1nc(OC)ccc1S(C)(=O)=O	78.8
C-O	CCc1nc([O])ccc1S(C)(=O)=O + methyl radical, [CH3]	76.9
C-S	CCc1nc(OC)ccc1[S](=O)=O + methyl radical, [CH3]	71.7

### C[Si](C)(C)C(c1nncc(Br)n1)C(O)C(F)F

bond	radicals formed	bond dissociation enthalpy (kcal/mol)
C-F	C[Si](C)(C)C(c1nncc(Br)n1)C(O)[CH]F + fluorine atom, [F]	120.8
C-H	C[Si](C)(C)C(c1nn[c]c(Br)n1)C(O)C(F)F + hydrogen atom, [H]	111.1
O-H	C[Si](C)(C)C(c1nncc(Br)n1)C([O])C(F)F + hydrogen atom, [H]	110.3
C-C	C[Si](C)(C)[CH]C(O)C(F)F + Brc1cnn[c]n1	106.0
C-H	C[Si](C)(C)C(c1nncc(Br)n1)C(O)[C](F)F + hydrogen atom, [H]	102.8
C-H	[CH2][Si](C)(C)C(c1nncc(Br)n1)C(O)C(F)F + hydrogen atom, [H]	101.3
C-O	C[Si](C)(C)C([CH]C(F)F)c1nncc(Br)n1 + hydroxyl radical, [OH]	95.5
C-Si	methyl radical, [CH3] + C[Si](C)C(c1nncc(Br)n1)C(O)C(F)F	92.9
C-H	C[Si](C)(C)C([C](O)C(F)F)c1nncc(Br)n1 + hydrogen atom, [H]	91.7
C-H	C[Si](C)(C)[C](c1nncc(Br)n1)C(O)C(F)F + hydrogen atom, [H]	90.3
C-C	C[Si](C)(C)C([CH]O)c1nncc(Br)n1 + F[CH]F	88.9
C-Si	C[Si](C)C + OC([CH]c1nncc(Br)n1)C(F)F	84.1
C-C	C[Si](C)(C)[CH]c1nncc(Br)n1 + O[CH]C(F)F	79.0
C-Br	C[Si](C)(C)C(c1n[c]cnn1)C(O)C(F)F + bromine atom, [Br]	75.1